**Computed conformers of C[Si](C)(C)C[C@H]1C[C@@H]2CCC[C@]2(N)C1 (isolated molecules, atoms numbered as in the SMILES, hydrogens last, from a machine-learned potential, ±0.1 kcal/mol)**

conformer: shape, relative energy (kcal/mol)
1: C1-Si2-C5-C6 80°; Si2-C5-C6-C7 -180°; C11-C12-N13-H36 -70°, 0.00
2: C1-Si2-C5-C6 -58°; Si2-C5-C6-C7 170°; C11-C12-N13-H36 171°, 0.84
3: C1-Si2-C5-C6 163°; Si2-C5-C6-C7 63°; C11-C12-N13-H36 -59°, 1.18
4: C1-Si2-C5-C6 79°; Si2-C5-C6-C7 178°; C11-C12-N13-H36 60°, 1.22
5: C1-Si2-C5-C6 165°; Si2-C5-C6-C7 65°; C11-C12-N13-H36 176°, 1.32